# Computed electron affinities of radicals (gas phase, 298.15 K, ±0.6 kcal/mol)

radical,anion,electron affinity (kcal/mol)
COC(C[CH]C(=O)O)(CC(=O)O)OC,COC(C[CH-]C(=O)O)(CC(=O)O)OC,57.3
COC(CCC([O])=O)(CC(=O)O)OC,COC(CCC(=O)[O-])(CC(=O)O)OC,85.9
COC([CH]C(=O)O)(CCC(=O)O)OC,COC([CH-]C(=O)O)(CCC(=O)O)OC,61.0
COC(CCC(=O)O)(CC([O])=O)OC,COC(CCC(=O)O)(CC(=O)[O-])OC,97.9
COC(C[CH]C(C)=O)OC,COC(C[CH-]C(C)=O)OC,44.9
[CH2]C(=O)CCC(OC)OC,[CH2-]C(=O)CCC(OC)OC,45.1
[CH2]S(=O)(=O)C(CCCl)(OC)OC,[CH2-]S(=O)(=O)C(CCCl)(OC)OC,60.4